# Electron affinities of radicals (calculated, isolated molecules, 298.15 K, ±2 kJ/mol)

radical,anion,electron affinity (kJ/mol)
O=C([CH]C1CC1)Cc1cccs1,O=C([CH-]C1CC1)Cc1cccs1,180
O=C([CH]c1cccs1)CC1CC1,O=C([CH-]c1cccs1)CC1CC1,198
O=C([CH]S)CS,O=C([CH-]S)CS,204
O=C([CH]c1ccccc1)Cc1ccccc1,O=C([CH-]c1ccccc1)Cc1ccccc1,216
O=C([CH]c1ccc(F)cc1)C[SiH3],O=C([CH-]c1ccc(F)cc1)C[SiH3],228
O=C([CH]C1CO1)Cc1ccc(Cl)cc1,O=C([CH-]C1CO1)Cc1ccc(Cl)cc1,233
O=C([CH]c1ccccc1)CC(F)(F)F,O=C([CH-]c1ccccc1)CC(F)(F)F,236
O=C([CH]c1ccc(Cl)cc1)CC1CO1,O=C([CH-]c1ccc(Cl)cc1)CC1CO1,238
O=C([CH]S)C[N+](=O)[O-],O=C([CH-]S)C[N+](=O)[O-],250
O=C([CH][SiH3])Cc1ccc(F)cc1,O=C([CH-][SiH3])Cc1ccc(F)cc1,255
O=C(C[S])CS,O=C(C[S-])CS,273
O=C([CH]C(F)(F)F)Cc1ccccc1,O=C([CH-]C(F)(F)F)Cc1ccccc1,283
O=C(C[S])C[N+](=O)[O-],O=C(C[S-])C[N+](=O)[O-],294